Reaction thermochemistry, calculated (gas phase, 298.15 K, ±1 kcal/mol)

| reaction | ΔH (kcal/mol) | Gibbs energy of reaction (kcal/mol) |
| --- | --- | --- |
| OCc1cccc2cc(F)cc(C(F)(F)F)c12 + C → Cc1cc(F)cc2cccc(CO)c12 + FC(F)F | -1.0 | -3.3 |
| OCc1cccc2cc(F)cc(C(F)(F)F)c12 + O[N+](=O)[O-] → O=[N+]([O-])c1ccc2cc(F)cc(C(F)(F)F)c2c1CO + O | -25.2 | -23.3 |
| OCc1cccc2cc(F)cc(C(F)(F)F)c12 + ClCl → OC(Cl)c1cccc2cc(F)cc(C(F)(F)F)c12 + Cl | -31.2 | -30.6 |
| OCc1cccc2cc(F)cc(C(F)(F)F)c12 + ClCl → OCc1ccc(Cl)c2cc(F)cc(C(F)(F)F)c12 + Cl | -28.2 | -27.9 |
| OCc1cccc2cc(F)cc(C(F)(F)F)c12 → O=Cc1cccc2cc(F)cc(C(F)(F)F)c12 + [H][H] | 14.7 | 5.8 |
| OCc1cccc2cc(F)cc(C(F)(F)F)c12 + O[N+](=O)[O-] → O=[N+]([O-])c1ccc(CO)c2c(C(F)(F)F)cc(F)cc12 + O | -24.6 | -23.5 |
| OCc1cccc2cc(F)cc(C(F)(F)F)c12 + ClCl → OCc1cccc2c(Cl)c(F)cc(C(F)(F)F)c12 + Cl | -25.5 | -25.0 |
| OCc1cccc2cc(F)cc(C(F)(F)F)c12 + C → CO + Cc1cccc2cc(F)cc(C(F)(F)F)c12 | 3.5 | 0.8 |